Bond lengths and angles of CC(=O)Nc1cccc(C(=O)CCl)c1 (computed, gas phase, atoms numbered as in the SMILES, hydrogens last):

bond,length (Å)
C1-C2,1.510
C2=O3,1.214
C2-N4,1.372
N4-C5,1.404
C5:C6,1.399
C6:C7,1.390
C7:C8,1.388
C8:C9,1.395
C9-C10,1.489
C10=O11,1.213
C10-C12,1.518
C12-Cl13,1.783
C9:C14,1.392
C14:C5,1.392
C1-H15,1.090
C1-H16,1.088
C1-H17,1.085
N4-H18,1.005
C6-H19,1.076
C7-H20,1.081
C8-H21,1.080
C12-H22,1.084
C12-H23,1.086
C14-H24,1.083

angle,value (degrees)
C1-C2-O3,122.4
C1-C2-N4,113.8
O3-C2-N4,123.8
C2-N4-C5,128.6
N4-C5-C6,123.4
N4-C5-C14,117.1
C6-C5-C14,119.5
C5-C6-C7,119.3
C6-C7-C8,121.4
C7-C8-C9,119.2
C8-C9-C10,122.7
C8-C9-C14,119.8
C10-C9-C14,117.5
C9-C10-O11,121.8